# Enthalpies of isomers, calculated (isolated molecules, 298.15 K)

## C10H8ClN3O2S (±0.7 kcal/mol)

isomer                             enthalpy above the lowest of these (kcal/mol)
Cc1ccnc(S(=O)(=O)c2cc(Cl)cnn2)c1   40.5
NS(=O)(=O)/C=C/c1ccc2ncc(Cl)nc2c1  8.4
O=C(Nc1n[nH]cc1Cl)c1ccc(S)c(O)c1   0.0

## C9H11NO (±0.2 kcal/mol)

isomer                          enthalpy above the lowest of these (kcal/mol)
C=C[C@H]1C=C[C@H](C(N)=O)C=C1   0.2
C=C[C@H]1C=C[C@@H](C(N)=O)C=C1  0.0

## C14H15F2N3 (±0.3 kcal/mol)

isomer                              enthalpy above the lowest of these (kcal/mol)
CN(C)c1ccc(C(F)F)c(/C=C\n2ccnc2)c1  1.0
CN(C)c1ccc(C(F)F)c(/C=C/n2ccnc2)c1  0.0

## C12H23NO2S (±0.3 kcal/mol)

isomer                                     enthalpy above the lowest of these (kcal/mol)
CS(=O)(=O)[C@@H]1CCCCC[C@@H]2CNCC[C@H]21   4.1
CS(=O)(=O)[C@@H]1CCCCC[C@H]2CNCC[C@H]21    2.2
CS(=O)(=O)[C@@H]1CCCCC[C@@H]2CNCC[C@@H]21  1.0
CS(=O)(=O)[C@@H]1CCCCC[C@H]2CNCC[C@@H]21   0.0